# Calculated conformers of C[C@@]12CS[C@@H](N)[C@@H]1CC[C@H](/C=C\c1cncnn1)C2 (isolated molecules, atoms numbered as in the SMILES, hydrogens last, ±0.1 kcal/mol)

| conformer | shape | energy above the lowest (kcal/mol) |
| --- | --- | --- |
| 1 | S4-C5-N6-H26 51°; C9-C10-C11-C12 130°; C11-C12-C13-C14 37°; C1 on C2 axial; C3 on C2 equatorial; C5 on C7 axial; C11 on C10 equatorial | 0.00 |
| 2 | S4-C5-N6-H26 -65°; C9-C10-C11-C12 145°; C11-C12-C13-C14 -162° | 4.38 |
| 3 | S4-C5-N6-H26 -60°; C9-C10-C11-C12 143°; C11-C12-C13-C14 -159° | 5.16 |
| 4 | S4-C5-N6-H26 -63°; C9-C10-C11-C12 97°; C11-C12-C13-C14 161° | 5.59 |